# Calculated conformers (gas phase, atoms numbered as in the SMILES, hydrogens last, machine-learned potential, ±0.004 eV)

## FC(F)/N=C/C=C/C(F)(F)F

conformer: shape | relative energy (eV)
1: F1-C2-N4-C5 128°; N4-C5-C6-C7 180°; C6-C7-C8-F9 -120° | 0.000
2: F1-C2-N4-C5 129°; N4-C5-C6-C7 2°; C6-C7-C8-F9 -120° | 0.082
3: F1-C2-N4-C5 59°; N4-C5-C6-C7 -180°; C6-C7-C8-F9 -121° | 0.084
4: F1-C2-N4-C5 58°; N4-C5-C6-C7 0°; C6-C7-C8-F9 0° | 0.169

## FC(F)/N=C/C=C\C(F)(F)F

1: F1-C2-N4-C5 128°; N4-C5-C6-C7 -180°; C6-C7-C8-F9 -61° | 0.000
2: F1-C2-N4-C5 -56°; N4-C5-C6-C7 179°; C6-C7-C8-F9 -179° | 0.088
3: F1-C2-N4-C5 10°; N4-C5-C6-C7 -44°; C6-C7-C8-F9 -36° | 0.186